Enthalpies of isomers (calculated, gas phase, 298.15 K, ±1 kJ/mol):

C4H9BO3

isomer              enthalpy above the lowest of these (kJ/mol)
C=C(C)COB(O)O       0.0
C=CCCOB(O)O         11.1
OB(O)OCC1CC1        33.6
C[C@@H](CC=O)B(O)O  69.9
OB(O)CC[C@@H]1CO1   155.3

C12H20N2O

isomer                                     enthalpy above the lowest of these (kJ/mol)
O=C[C@@]12CCCC[C@@H]1[C@H]1CNCN[C@H]1C2    0.0
O=C[C@@]12CCCC[C@H]1[C@@H]1CNCN[C@@H]1C2   11.8
O=C[C@@]12CCCC[C@@H]1[C@@H]1CNCN[C@@H]1C2  16.8
O=C[C@@]12CCCC[C@@H]1[C@@H]1CNCN[C@H]1C2   18.8

C10H14O2

isomer                         enthalpy above the lowest of these (kJ/mol)
C=CC[C@@H]1COC(=O)[C@H]1CC=C   0.0
C=CC[C@@H]1COC(=O)[C@@H]1CC=C  5.8

C4H5N3O4S

isomer                     enthalpy above the lowest of these (kJ/mol)
CS(=O)(=O)c1noc(/C=N/O)n1  0.0
CS(=O)(=O)c1noc(/C=N\O)n1  6.9

C14H24N4O2

isomer                                              enthalpy above the lowest of these (kJ/mol)
CN[C@@H]1CC[C@@H](C)[C@H]([C@H](OC)c2ncccc2NO)N1    0.0
CN[C@@H]1CC[C@@H](C)[C@H]([C@@H](OC)c2ncccc2NO)N1   7.1
CN[C@@H]1CC[C@@H](C)[C@@H]([C@@H](OC)c2ncccc2NO)N1  12.4
CN[C@@H]1CC[C@@H](C)[C@@H]([C@H](OC)c2ncccc2NO)N1   20.8

C7H15N3O

isomer                    enthalpy above the lowest of these (kJ/mol)
CO[C@@]12CNCN[C@@H]1CCN2  0.0
CO[C@@]12CNCN[C@H]1CCN2   13.5

C8H16N2O3S

isomer                                   enthalpy above the lowest of these (kJ/mol)
NS(=O)(=O)[C@@H]1CC[C@H]2COCN[C@@H]2C1   0.0
NS(=O)(=O)[C@@H]1CC[C@H]2COCN[C@H]2C1    5.7
NS(=O)(=O)[C@@H]1CC[C@@H]2COCN[C@@H]2C1  12.1
NS(=O)(=O)[C@@H]1CC[C@@H]2COCN[C@H]2C1   32.4

C11H14BrN3O5S2

isomer                                                    enthalpy above the lowest of these (kJ/mol)
NS(=O)(=O)[C@@H]1CCc2cc(S(=O)(=O)[C@H](Br)/C=N\O)ccc2N1   0.0
NS(=O)(=O)[C@@H]1CCc2cc(S(=O)(=O)[C@@H](Br)/C=N\O)ccc2N1  1.8
NS(=O)(=O)[C@@H]1CCc2cc(S(=O)(=O)[C@H](Br)/C=N/O)ccc2N1   2.8
NS(=O)(=O)[C@@H]1CCc2cc(S(=O)(=O)[C@@H](Br)/C=N/O)ccc2N1  11.7